Calculated positions (bohr) and forces (hartree/bohr, ±0.00018), one bond to hydrogen stretched or pressed. Atoms in the order of the SMILES, hydrogens last

molecule,bond,relaxed length (bohr),length (bohr),"force on H, away from its neighbour (hartree/bohr)",energy above the relaxed shape (hartree)
C=C(/C=C/c1ccc([N+](=O)[O-])cc1)CC(C)=O,C6–H22,2.041,2.448,-0.0817,0.0202
Nc1ccc(/C=C/C=C/Oc2ccccc2)cc1,C7–H24,2.049,2.666,-0.0904,0.0376
CC(=O)[C@@H]1CC[C@@H]([S@](C)=O)C1,C5–H17,2.060,1.813,0.1234,0.0133

C=C(/C=C/c1ccc([N+](=O)[O-])cc1)CC(C)=O

{"atoms": ["C", "C", "C", "C", "C", "C", "C", "C", "N", "O", "O", "C", "C", "C", "C", "C", "O", "H", "H", "H", "H", "H", "H", "H", "H", "H", "H", "H", "H", "H"],
 "positions": [[-5.761, -4.259, 0.609], [-4.515, -2.073, 0.934], [-1.771, -2.005, 0.696], [-0.347, 0.082, 0.98], [2.401, 0.207, 0.7], [3.937, -1.945, 0.535], [6.525, -1.732, 0.232], [7.585, 0.664, 0.097], [10.325, 0.9, -0.228], [11.561, -1.049, -0.337], [11.209, 3.029, -0.371], [6.138, 2.837, 0.272], [3.546, 2.588, 0.581], [-5.896, 0.346, 1.513], [-5.735, 2.291, -0.604], [-6.535, 1.444, -3.197], [-5.003, 4.42, -0.193], [-7.795, -4.36, 0.774], [-4.76, -5.987, 0.178], [-0.884, -3.792, 0.232], [-1.256, 1.87, 1.395], [2.946, -4.178, 0.693], [7.727, -3.372, 0.104], [7.035, 4.664, 0.166], [2.381, 4.262, 0.718], [-5.169, 1.235, 3.221], [-7.893, -0.084, 1.808], [-6.544, 3.047, -4.476], [-8.397, 0.568, -3.127], [-5.221, 0.01, -3.88]],
 "forces": [[-0.0005, 0.0003, -0.0001], [0.0005, -0.0001, 0.0], [-0.0009, 0.0005, 0.0002], [-0.0006, -0.0001, -0.0001], [-0.0027, -0.0043, 0.0002], [-0.0294, -0.0661, 0.0048], [-0.0007, -0.0046, -0.0001], [-0.0012, 0.001, 0.0001], [0.0005, 0.0001, 0.0001], [0.0001, -0.0003, -0.0001], [-0.0004, -0.0003, 0.0], [-0.0004, 0.0003, 0.0001], [0.002, -0.0007, -0.0001], [-0.0008, -0.0001, -0.0001], [0.0002, 0.0001, -0.0001], [0.0002, -0.0001, -0.0002], [0.0, 0.0003, 0.0], [0.0003, -0.0001, 0.0001], [0.0001, -0.0002, 0.0], [-0.0002, 0.0002, -0.0002], [0.0, -0.0001, 0.0], [0.0337, 0.0742, -0.0051], [0.0002, 0.0002, 0.0001], [0.0, -0.0001, 0.0], [-0.0004, -0.0001, 0.0], [0.0002, 0.0001, 0.0001], [0.0003, 0.0001, 0.0], [-0.0001, -0.0002, 0.0002], [-0.0002, -0.0001, -0.0001], [-0.0001, 0.0001, 0.0]]}

Nc1ccc(/C=C/C=C/Oc2ccccc2)cc1

{"atoms": ["N", "C", "C", "C", "C", "C", "C", "C", "C", "O", "C", "C", "C", "C", "C", "C", "C", "C", "H", "H", "H", "H", "H", "H", "H", "H", "H", "H", "H", "H", "H", "H", "H"],
 "positions": [[-0.003, 12.792, 3.796], [-0.577, 10.325, 3.063], [-3.077, 9.532, 2.814], [-3.625, 7.043, 2.194], [-1.72, 5.254, 1.809], [-2.414, 2.661, 1.172], [-0.839, 0.687, 0.867], [-1.702, -1.824, 0.238], [-0.121, -3.776, -0.051], [-1.022, -6.165, -0.448], [0.441, -7.758, -1.877], [0.111, -10.334, -1.461], [1.484, -12.055, -2.882], [3.185, -11.223, -4.71], [3.488, -8.647, -5.114], [2.113, -6.896, -3.712], [0.783, 6.076, 2.062], [1.348, 8.554, 2.68], [1.717, 13.389, 3.247], [-1.347, 14.067, 3.369], [-4.596, 10.867, 3.116], [-5.58, 6.47, 2.013], [-4.425, 2.32, 0.941], [1.789, 1.014, 1.175], [-3.71, -2.149, 0.011], [1.913, -3.613, 0.128], [-1.209, -10.942, -0.028], [1.232, -14.054, -2.556], [4.253, -12.568, -5.811], [4.783, -7.98, -6.545], [2.309, -4.896, -4.07], [2.324, 4.768, 1.77], [3.299, 9.135, 2.875]],
 "forces": [[0.0003, -0.0001, 0.0], [0.0001, -0.0004, -0.0001], [-0.0002, -0.0003, 0.0], [0.0007, 0.0001, 0.0002], [-0.0004, 0.0008, 0.0], [0.0099, 0.0017, 0.0013], [0.0718, 0.0098, 0.0088], [0.0085, -0.0011, 0.0004], [-0.0006, -0.0008, 0.0001], [-0.0002, 0.0009, 0.0], [0.0003, -0.001, -0.0005], [0.0005, 0.0005, -0.0002], [-0.0001, 0.0005, 0.0], [0.0, 0.0012, 0.0001], [-0.0002, -0.0009, 0.0], [-0.0004, 0.0003, 0.0006], [0.0, 0.0012, 0.0003], [-0.0005, -0.0001, -0.0001], [-0.0002, 0.0, 0.0001], [-0.0001, 0.0002, -0.0001], [-0.0002, 0.0002, 0.0], [-0.0001, -0.0001, -0.0001], [0.0005, -0.0014, -0.0002], [-0.0889, -0.0124, -0.0107], [-0.0002, 0.0013, 0.0003], [-0.0001, 0.0005, 0.0], [-0.0002, -0.0001, 0.0002], [-0.0001, -0.0005, 0.0001], [0.0002, -0.0003, -0.0002], [0.0002, 0.0, -0.0001], [0.0, 0.0, 0.0], [-0.0002, 0.0002, 0.0], [0.0001, 0.0, 0.0]]}

CC(=O)[C@@H]1CC[C@@H]([S@](C)=O)C1

{"atoms": ["C", "C", "O", "C", "C", "C", "C", "S", "C", "O", "C", "H", "H", "H", "H", "H", "H", "H", "H", "H", "H", "H", "H", "H", "H"],
 "positions": [[-2.476, 1.77, -5.894], [-1.66, 1.947, -3.172], [-2.532, 3.52, -1.751], [0.267, 0.026, -2.284], [-1.104, -2.429, -1.529], [-2.223, -1.793, 1.057], [-0.247, -0.05, 2.304], [1.4, -1.842, 4.719], [3.46, 0.632, 5.791], [3.024, -3.704, 3.379], [1.542, 0.82, 0.183], [-4.112, 2.966, -6.221], [-0.92, 2.39, -7.096], [-2.897, -0.177, -6.408], [1.621, -0.315, -3.8], [0.296, -3.925, -1.334], [-2.354, -2.961, -2.729], [-2.61, -3.479, 2.174], [-3.988, -0.756, 0.845], [-1.147, 1.525, 3.28], [4.631, -0.178, 7.27], [4.636, 1.263, 4.228], [2.334, 2.179, 6.549], [1.9, 2.842, 0.264], [3.327, -0.204, 0.342]],
 "forces": [[-0.0002, 0.0006, -0.0002], [0.0004, -0.0006, 0.0], [-0.0003, 0.0006, 0.0003], [0.0008, 0.0001, 0.0016], [0.081, 0.0337, 0.0777], [0.0019, 0.0003, 0.0003], [-0.0005, 0.0007, 0.0004], [0.0003, -0.0004, -0.0002], [-0.0001, 0.0, -0.0003], [-0.0002, 0.0003, 0.0003], [0.0005, 0.0006, 0.0], [0.0003, -0.0003, 0.0], [-0.0001, 0.0, 0.0001], [-0.0001, -0.0005, -0.0002], [0.0001, 0.0, -0.0001], [0.0014, 0.0008, 0.0014], [-0.0853, -0.0356, -0.0817], [0.0, 0.0, 0.0003], [-0.0002, -0.0001, -0.0001], [0.0003, -0.0001, -0.0001], [0.0003, -0.0001, 0.0001], [-0.0001, 0.0, 0.0001], [-0.0001, 0.0002, 0.0001], [0.0001, -0.0002, 0.0002], [-0.0003, 0.0001, -0.0001]]}